## Computed vibrations (gas phase, harmonic)

### CCO[C@H](N)[C@H]1C[C@H]2CC[C@H](NN)C[C@@H]2C1, C12H25N3O

Harmonic vibrations (cm^-1): 24, 42, 61, 67, 97, 111, 144, 173, 204, 234, 249, 253, 264, 290, 319, 327, 328, 371, 391, 422, 426, 481, 505, 519, 555, 576, 634, 685, 790, 811, 816, 830, 840, 848, 875, 908, 922, 928, 934, 961, 992, 1010, 1036, 1044, 1047, 1058, 1083, 1096, 1112, 1126, 1132, 1134, 1145, 1163, 1174, 1180, 1189, 1191, 1213, 1251, 1257, 1272, 1287, 1293, 1305, 1308, 1311, 1321, 1330, 1340, 1343, 1350, 1370, 1379, 1382, 1398, 1406, 1408, 1410, 1434, 1445, 1484, 1492, 1494, 1497, 1500, 1507, 1509, 1517, 1532, 1662, 1680, 2966, 2978, 2979, 2984, 3006, 3011, 3014, 3015, 3019, 3036, 3038, 3049, 3050, 3062, 3070, 3076, 3105, 3107, 3129, 3135, 3455, 3508, 3524, 3574, 3603
Zero-point energy: 989 kJ/mol
Entropy at 298.15 K (vibrations below 60 cm^-1 counted as 60): 546.1 J/(mol K)
Rotational constants (GHz): 1.117, 0.217, 0.192

### CCO[C@H](N)[C@H]1C[C@@H]2CC[C@H](NN)C[C@H]2C1, C12H25N3O

Harmonic vibrations (cm^-1): 27, 44, 55, 79, 100, 107, 139, 165, 201, 244, 254, 270, 280, 303, 318, 336, 343, 362, 379, 402, 458, 502, 517, 543, 552, 629, 648, 691, 784, 810, 824, 830, 838, 840, 870, 902, 913, 942, 954, 957, 978, 990, 1016, 1041, 1045, 1076, 1081, 1109, 1112, 1119, 1124, 1142, 1147, 1161, 1168, 1188, 1191, 1208, 1215, 1231, 1256, 1267, 1280, 1305, 1308, 1314, 1324, 1328, 1333, 1348, 1360, 1370, 1374, 1377, 1387, 1402, 1406, 1413, 1416, 1437, 1444, 1481, 1487, 1491, 1492, 1495, 1503, 1508, 1518, 1531, 1662, 1682, 2917, 2981, 2990, 3004, 3012, 3014, 3016, 3027, 3030, 3034, 3035, 3048, 3058, 3068, 3075, 3077, 3090, 3097, 3128, 3133, 3416, 3513, 3518, 3566, 3604
Zero-point energy: 990 kJ/mol
Entropy at 298.15 K (vibrations below 60 cm^-1 counted as 60): 541.5 J/(mol K)
Rotational constants (GHz): 1.082, 0.250, 0.231

### FC[C@H]1O[C@H]1c1ccc(F)cc1, C9H8F2O

Harmonic vibrations (cm^-1): 32, 52, 90, 158, 197, 255, 347, 356, 411, 422, 456, 488, 539, 590, 641, 719, 770, 834, 836, 851, 860, 915, 961, 985, 1021, 1034, 1058, 1074, 1112, 1139, 1174, 1181, 1222, 1265, 1269, 1277, 1320, 1330, 1376, 1419, 1447, 1497, 1520, 1558, 1644, 1663, 3072, 3127, 3132, 3146, 3184, 3204, 3218, 3220
Zero-point energy: 399 kJ/mol
Entropy at 298.15 K (vibrations below 60 cm^-1 counted as 60): 421.1 J/(mol K)
Rotational constants (GHz): 1.838, 0.507, 0.476

### CC[C@H](C)c1c(N(C)[C@H](C)Oc2nscc2Cl)ccn1C(C)C, C17H26ClN3OS

Harmonic vibrations (cm^-1): 15, 20, 27, 31, 51, 56, 59, 89, 105, 110, 129, 135, 160, 171, 191, 196, 210, 215, 225, 229, 234, 247, 255, 274, 289, 300, 316, 338, 373, 378, 422, 433, 440, 464, 482, 513, 522, 546, 592, 602, 654, 672, 687, 708, 721, 725, 757, 784, 787, 800, 836, 854, 860, 864, 894, 906, 907, 935, 958, 971, 986, 1001, 1038, 1053, 1069, 1078, 1095, 1100, 1109, 1134, 1154, 1155, 1162, 1169, 1194, 1202, 1213, 1224, 1241, 1297, 1300, 1318, 1350, 1360, 1362, 1370, 1382, 1388, 1406, 1407, 1411, 1413, 1416, 1422, 1428, 1448, 1459, 1481, 1488, 1489, 1490, 1492, 1495, 1496, 1499, 1504, 1506, 1508, 1511, 1516, 1519, 1519, 1535, 1569, 1607, 3007, 3024, 3033, 3035, 3038, 3038, 3042, 3052, 3068, 3083, 3089, 3107, 3109, 3113, 3114, 3117, 3120, 3123, 3124, 3127, 3135, 3144, 3149, 3250, 3255, 3268
Zero-point energy: 1083 kJ/mol
Entropy at 298.15 K (vibrations below 60 cm^-1 counted as 60): 714.1 J/(mol K)
Rotational constants (GHz): 0.414, 0.108, 0.096

### N#C[C@H](O)CC[C@H]1C[C@@H](O)CC[C@@H]2[C@@H]1C[C@H](CO)C[C@H]2C(F)(F)F, C17H26F3NO3

Harmonic vibrations (cm^-1): 26, 41, 42, 55, 66, 85, 97, 106, 132, 149, 167, 183, 202, 204, 211, 234, 255, 268, 272, 284, 289, 299, 311, 330, 340, 374, 382, 401, 424, 435, 449, 454, 463, 477, 521, 535, 559, 569, 576, 594, 600, 640, 692, 715, 774, 790, 829, 843, 854, 864, 885, 909, 917, 945, 960, 973, 990, 1009, 1011, 1029, 1051, 1056, 1075, 1084, 1090, 1100, 1109, 1118, 1122, 1133, 1138, 1152, 1161, 1169, 1188, 1189, 1210, 1223, 1241, 1247, 1251, 1275, 1276, 1284, 1285, 1293, 1303, 1309, 1322, 1328, 1336, 1346, 1351, 1355, 1360, 1367, 1373, 1378, 1386, 1397, 1400, 1403, 1409, 1414, 1418, 1421, 1431, 1453, 1455, 1485, 1486, 1494, 1499, 1500, 1507, 1522, 1523, 2291, 2985, 2987, 3001, 3006, 3013, 3020, 3021, 3025, 3027, 3034, 3038, 3040, 3044, 3045, 3055, 3064, 3074, 3085, 3096, 3098, 3102, 3108, 3154, 3790, 3819, 3830
Zero-point energy: 1120 kJ/mol
Entropy at 298.15 K (vibrations below 60 cm^-1 counted as 60): 667.3 J/(mol K)
Rotational constants (GHz): 0.282, 0.175, 0.125

### N#C[C@H](O)CC[C@@H]1C[C@H](O)CC[C@H]2[C@H]1C[C@H](CO)C[C@H]2C(F)(F)F, C17H26F3NO3

Harmonic vibrations (cm^-1): 24, 30, 40, 50, 67, 79, 81, 103, 116, 135, 155, 160, 174, 206, 212, 238, 252, 256, 258, 279, 303, 308, 308, 317, 324, 338, 354, 372, 405, 426, 435, 450, 475, 494, 506, 522, 545, 571, 580, 586, 607, 648, 664, 745, 772, 787, 811, 833, 860, 872, 906, 910, 922, 940, 946, 971, 981, 1016, 1029, 1037, 1049, 1064, 1070, 1083, 1090, 1098, 1102, 1123, 1127, 1133, 1139, 1146, 1152, 1168, 1174, 1193, 1197, 1208, 1231, 1238, 1247, 1253, 1263, 1277, 1288, 1293, 1294, 1308, 1326, 1330, 1332, 1341, 1351, 1363, 1374, 1380, 1384, 1388, 1393, 1394, 1400, 1403, 1404, 1412, 1414, 1424, 1436, 1447, 1459, 1480, 1491, 1493, 1496, 1498, 1504, 1517, 1524, 2280, 2970, 2984, 2986, 3021, 3022, 3024, 3028, 3029, 3033, 3035, 3041, 3043, 3048, 3050, 3054, 3057, 3068, 3087, 3092, 3092, 3099, 3121, 3141, 3835, 3838, 3862
Zero-point energy: 1118 kJ/mol
Entropy at 298.15 K (vibrations below 60 cm^-1 counted as 60): 676.8 J/(mol K)
Rotational constants (GHz): 0.299, 0.176, 0.126